## Calculated bond dissociation enthalpy by substituent (isolated molecules, 298.15 K, from a machine-learned potential, ±2 kJ/mol)

substituent: molecule; product; bond dissociation enthalpy (kJ/mol)
- isopropyl: COC(=O)CNC(=O)NCC(C)C; [CH2]C(=O)OC + CC(C)CNC([NH])=O; 361.1
- ethyl: CCCNC(=O)NCC(=O)OC; CCCNC([NH])=O + [CH2]C(=O)OC; 362.5
- H: CNC(=O)NCC(=O)OC; CNC([NH])=O + [CH2]C(=O)OC; 362.7
- tert-butyl: COC(=O)CNC(=O)NCC(C)(C)C; [CH2]C(=O)OC + CC(C)(C)CNC([NH])=O; 362.7
- methyl: CCNC(=O)NCC(=O)OC; CCNC([NH])=O + [CH2]C(=O)OC; 362.9
- vinyl: C=CCNC(=O)NCC(=O)OC; C=CCNC([NH])=O + [CH2]C(=O)OC; 363.1
- hydroxymethyl: COC(=O)CNC(=O)NCCO; [CH2]C(=O)OC + [NH]C(=O)NCCO; 363.2
- cyclopropyl: COC(=O)CNC(=O)NCC1CC1; [CH2]C(=O)OC + [NH]C(=O)NCC1CC1; 363.4
- aminomethyl: COC(=O)CNC(=O)NCCN; [CH2]C(=O)OC + [NH]C(=O)NCCN; 363.5
- phenyl: COC(=O)CNC(=O)NCc1ccccc1; [CH2]C(=O)OC + [NH]C(=O)NCc1ccccc1; 365.0
- amino: COC(=O)CNC(=O)NCN; [CH2]C(=O)OC + [NH]C(=O)NCN; 365.1
- benzyl: COC(=O)CNC(=O)NCCc1ccccc1; [CH2]C(=O)OC + [NH]C(=O)NCCc1ccccc1; 365.2
- ethynyl: C#CCNC(=O)NCC(=O)OC; C#CCNC([NH])=O + [CH2]C(=O)OC; 365.7
- formyl: COC(=O)CNC(=O)NCC=O; [CH2]C(=O)OC + [NH]C(=O)NCC=O; 366.4
- carboxy: COC(=O)CNC(=O)NCC(=O)O; [CH2]C(=O)OC + [NH]C(=O)NCC(=O)O; 366.4
- mercapto: COC(=O)CNC(=O)NCS; [CH2]C(=O)OC + [NH]C(=O)NCS; 366.5
- methoxycarbonyl: COC(=O)CNC(=O)NCC(=O)OC; [CH2]C(=O)OC + COC(=O)CNC([NH])=O; 366.7
- acetyl: COC(=O)CNC(=O)NCC(C)=O; [CH2]C(=O)OC + CC(=O)CNC([NH])=O; 366.8
- carbamoyl: COC(=O)CNC(=O)NCC(N)=O; [CH2]C(=O)OC + [NH]C(=O)NCC(N)=O; 367.6
- methylthio: COC(=O)CNC(=O)NCSC; [CH2]C(=O)OC + CSCNC([NH])=O; 367.7
- methoxy: COCNC(=O)NCC(=O)OC; COCNC([NH])=O + [CH2]C(=O)OC; 368.9
- trifluoromethyl: COC(=O)CNC(=O)NCC(F)(F)F; [CH2]C(=O)OC + [NH]C(=O)NCC(F)(F)F; 369.2
- acetamido: COC(=O)CNC(=O)NCNC(C)=O; [CH2]C(=O)OC + CC(=O)NCNC([NH])=O; 370.1
- methylsulfonyl: COC(=O)CNC(=O)NCS(C)(=O)=O; [CH2]C(=O)OC + CS(=O)(=O)CNC([NH])=O; 370.5
- hydroxy: COC(=O)CNC(=O)NCO; [CH2]C(=O)OC + [NH]C(=O)NCO; 370.7
- acetoxy: COC(=O)CNC(=O)NCOC(C)=O; [CH2]C(=O)OC + CC(=O)OCNC([NH])=O; 371.2
- dimethylamino: COC(=O)CNC(=O)NCN(C)C; [CH2]C(=O)OC + CN(C)CNC([NH])=O; 371.3
- fluoro: COC(=O)CNC(=O)NCF; [CH2]C(=O)OC + [NH]C(=O)NCF; 371.5
- cyano: COC(=O)CNC(=O)NCC#N; [CH2]C(=O)OC + N#CCNC([NH])=O; 372.0
- bromo: COC(=O)CNC(=O)NCBr; [CH2]C(=O)OC + [NH]C(=O)NCBr; 372.0
- chloro: COC(=O)CNC(=O)NCCl; [CH2]C(=O)OC + [NH]C(=O)NCCl; 372.2
- nitro: COC(=O)CNC(=O)NC[N+](=O)[O-]; [CH2]C(=O)OC + [NH]C(=O)NC[N+](=O)[O-]; 376.4

- bromo: OC(CBr)CC(F)(F)F; [OH] + FC(F)(F)C[CH]CBr; 388.1
- tert-butyl: CC(C)(C)CC(O)CC(F)(F)F; CC(C)(C)C[CH]CC(F)(F)F + [OH]; 390.7
- trifluoromethyl: OC(CC(F)(F)F)CC(F)(F)F; [OH] + FC(F)(F)C[CH]CC(F)(F)F; 394.9
- chloro: OC(CCl)CC(F)(F)F; [OH] + FC(F)(F)C[CH]CCl; 395.9
- methylsulfonyl: CS(=O)(=O)CC(O)CC(F)(F)F; CS(=O)(=O)C[CH]CC(F)(F)F + [OH]; 396.3
- isopropyl: CC(C)CC(O)CC(F)(F)F; CC(C)C[CH]CC(F)(F)F + [OH]; 396.9
- mercapto: OC(CS)CC(F)(F)F; [OH] + FC(F)(F)C[CH]CS; 397.6
- methylthio: CSCC(O)CC(F)(F)F; CSC[CH]CC(F)(F)F + [OH]; 398.0
- H: CC(O)CC(F)(F)F; C[CH]CC(F)(F)F + [OH]; 399.3
- ethyl: CCCC(O)CC(F)(F)F; CCC[CH]CC(F)(F)F + [OH]; 399.8
- fluoro: OC(CF)CC(F)(F)F; [OH] + FC[CH]CC(F)(F)F; 399.8
- cyclopropyl: OC(CC1CC1)CC(F)(F)F; [OH] + FC(F)(F)C[CH]CC1CC1; 400.1
- benzyl: OC(CCc1ccccc1)CC(F)(F)F; [OH] + FC(F)(F)C[CH]CCc1ccccc1; 400.3
- phenyl: OC(Cc1ccccc1)CC(F)(F)F; [OH] + FC(F)(F)C[CH]Cc1ccccc1; 400.4
- vinyl: C=CCC(O)CC(F)(F)F; C=CC[CH]CC(F)(F)F + [OH]; 400.5
- nitro: O=[N+]([O-])CC(O)CC(F)(F)F; O=[N+]([O-])C[CH]CC(F)(F)F + [OH]; 400.7
- methyl: CCC(O)CC(F)(F)F; CC[CH]CC(F)(F)F + [OH]; 400.8
- dimethylamino: CN(C)CC(O)CC(F)(F)F; CN(C)C[CH]CC(F)(F)F + [OH]; 402.2
- cyano: N#CCC(O)CC(F)(F)F; N#CC[CH]CC(F)(F)F + [OH]; 402.4
- acetoxy: CC(=O)OCC(O)CC(F)(F)F; CC(=O)OC[CH]CC(F)(F)F + [OH]; 403.1
- methoxy: COCC(O)CC(F)(F)F; COC[CH]CC(F)(F)F + [OH]; 403.2
- ethynyl: C#CCC(O)CC(F)(F)F; C#CC[CH]CC(F)(F)F + [OH]; 404.3
- formyl: O=CCC(O)CC(F)(F)F; O=CC[CH]CC(F)(F)F + [OH]; 404.3
- hydroxymethyl: OCCC(O)CC(F)(F)F; OCC[CH]CC(F)(F)F + [OH]; 404.8
- carboxy: O=C(O)CC(O)CC(F)(F)F; O=C(O)C[CH]CC(F)(F)F + [OH]; 406.1
- hydroxy: OCC(O)CC(F)(F)F; OC[CH]CC(F)(F)F + [OH]; 406.3
- acetyl: CC(=O)CC(O)CC(F)(F)F; CC(=O)C[CH]CC(F)(F)F + [OH]; 406.7
- aminomethyl: NCCC(O)CC(F)(F)F; NCC[CH]CC(F)(F)F + [OH]; 406.8
- methoxycarbonyl: COC(=O)CC(O)CC(F)(F)F; COC(=O)C[CH]CC(F)(F)F + [OH]; 407.2
- amino: NCC(O)CC(F)(F)F; NC[CH]CC(F)(F)F + [OH]; 408.5
- acetamido: CC(=O)NCC(O)CC(F)(F)F; CC(=O)NC[CH]CC(F)(F)F + [OH]; 409.9
- carbamoyl: NC(=O)CC(O)CC(F)(F)F; NC(=O)C[CH]CC(F)(F)F + [OH]; 411.4

- vinyl: C=CCOCOCc1cccs1; C=C[CH]OCOCc1cccs1 + [H]; 338.6
- chloromethyl: ClCCOCOCc1cccs1; ClC[CH]OCOCc1cccs1 + [H]; 388.6
- methylsulfinyl: CS(=O)COCOCc1cccs1; CS(=O)[CH]OCOCc1cccs1 + [H]; 395.7
- tert-butyl: CC(C)(C)COCOCc1cccs1; CC(C)(C)[CH]OCOCc1cccs1 + [H]; 405.5
- H: COCOCc1cccs1; [CH2]OCOCc1cccs1 + [H]; 405.7
- phenoxy: c1ccc(OCOCOCc2cccs2)cc1; [CH](OCOCc1cccs1)Oc1ccccc1 + [H]; 411.9
- acetoxy: CC(=O)OCOCOCc1cccs1; CC(=O)O[CH]OCOCc1cccs1 + [H]; 415.3